**Effects of one substituent (calculated, gas phase, 298.15 K, ±0.6 kcal/mol)**

Addition of methanol to the carbonyl group with CO

substituent,molecule,product,reaction enthalpy (kcal/mol)
trifluoromethoxy,C=C(C)CC(=O)COC(F)(F)F,C=C(C)CC(O)(COC(F)(F)F)OC,-11.3
4-cyanophenyl,C=C(C)CC(=O)Cc1ccc(C#N)cc1,C=C(C)CC(O)(Cc1ccc(C#N)cc1)OC,-10.5
H,C=C(C)CC(C)=O,C=C(C)CC(C)(O)OC,-10.1
4-aminophenyl,C=C(C)CC(=O)Cc1ccc(N)cc1,C=C(C)CC(O)(Cc1ccc(N)cc1)OC,-7.8
ethyl,C=C(C)CC(=O)CCC,C=C(C)CC(O)(CCC)OC,-7.2

Bond dissociation enthalpy

substituent,molecule,product,bond dissociation enthalpy (kcal/mol)
methoxy,COc1cc(SC)n[nH]1,COc1[c]c(SC)n[nH]1 + [H],121.5
methylthio,CSc1cc(SC)[nH]n1,CSc1[c]c(SC)[nH]n1 + [H],121.5
methoxycarbonyl,COC(=O)c1cc(SC)n[nH]1,COC(=O)c1[c]c(SC)n[nH]1 + [H],121.9
fluoro,CSc1cc(F)[nH]n1,CSc1[c]c(F)[nH]n1 + [H],122.6
nitro,CSc1cc([N+](=O)[O-])[nH]n1,CSc1[c]c([N+](=O)[O-])[nH]n1 + [H],123.0

Hydrolysis of the C(=O)-N bond with O

substituent,molecule,product,reaction enthalpy (kcal/mol)
carboxy,O=C(O)CNC(=O)OCS,NCC(=O)O + O=C(O)OCS,8.1
formyl,O=CCNC(=O)OCS,NCC=O + O=C(O)OCS,8.9
cyclopropyl,O=C(NCC1CC1)OCS,NCC1CC1 + O=C(O)OCS,9.7
methyl,CCNC(=O)OCS,CCN + O=C(O)OCS,9.9
benzyl,O=C(NCCc1ccccc1)OCS,NCCc1ccccc1 + O=C(O)OCS,10.7